Geometry (computed, gas phase, Å, at the energy minimum)

32
C13H16OS2
C 1.2555 -1.0433 -0.1370
H 0.8822 0.4123 -1.6598
S -2.9946 -1.1652 -0.9021
O 1.5957 -2.4946 1.7875
H -3.0221 -2.0724 1.3317
H -1.4419 -2.3143 0.5406
C 1.8573 -3.5613 0.8969
H -0.8902 3.6057 -2.5609
H 0.6158 1.8283 2.3628
H 1.9277 2.8280 -1.6516
C 0.3046 2.6509 -0.2024
C -2.3950 0.3053 -0.1804
H -2.8411 -3.3074 0.0742
C 0.9540 0.2413 -0.5940
C 1.0987 -0.2372 2.1299
H -2.3063 0.3062 0.9004
H 1.1635 -0.4416 3.1891
H 2.0708 -4.4250 1.5174
H 0.6694 3.3985 0.5081
H 0.6836 3.6553 -3.5397
H 1.4220 -1.8319 -0.8543
C 1.3236 -1.2835 1.2301
C 0.1762 3.4345 -2.6118
H 0.9916 -3.7721 0.2657
H -2.1026 1.4059 -1.9621
C -2.0644 1.3972 -0.8794
C 0.8043 1.0281 1.6582
S -1.5202 2.8444 -0.0451
C -2.5206 -2.3207 0.3995
H 2.7196 -3.3442 0.2642
C 0.8568 2.9826 -1.5617
C 0.7263 1.2899 0.2860

Structure: C=C[C@@H](S/C=C/SC)c1ccc(OC)cc1

32
C13H16OS2
C -1.0347 0.2335 -0.1635
C -2.0489 1.1748 -0.0713
H -3.7691 2.0728 -0.9764
H 4.4487 0.0229 2.6435
H -0.1782 -1.2941 -1.4156
H 5.8124 -2.1096 1.1133
H -1.8533 -1.0333 -3.2164
H 0.0728 -2.1263 0.9068
H -0.2390 0.8244 1.7208
H -4.4546 2.5431 -3.0922
C -0.0827 -1.2898 1.5783
C -0.0413 0.0700 0.9578
O -3.7828 0.5871 -3.2640
C 3.9053 0.0528 1.7072
H -0.3027 -2.4947 3.2925
H -2.1135 1.8049 0.8065
H 2.0617 0.3894 2.6528
S 4.8550 -0.0694 0.2490
C -0.9702 -0.5639 -1.3119
H 6.9153 -1.2042 0.0590
S 1.6224 0.4158 0.2636
C -1.8983 -0.4222 -2.3266
C 6.1856 -1.1208 0.8604
C 2.5815 0.2593 1.7123
H 6.6618 -0.6661 1.7264
C -2.9188 0.5254 -2.2167
C -2.9947 1.3297 -1.0851
H -0.4333 -0.6708 3.5616
H -5.4150 1.4205 -4.0787
C -0.2808 -1.4972 2.8791
C -4.8373 1.5239 -3.1667
H -5.4734 1.3120 -2.3057

Structure: C=C[C@@H](S/C=C\SC)c1ccc(OC)cc1

39
C13H17F3N4OS
N 1.3809 -1.1417 -3.1834
O 0.2237 0.5922 1.2012
C 3.3582 -0.0648 -3.0090
H -3.4208 1.9861 2.2125
H -2.3562 1.5908 4.3292
S 4.3195 1.1443 -0.7807
C 1.7674 0.1174 -1.0281
H -3.6416 -0.4181 3.7098
H 3.9738 -0.6918 -4.9524
C -2.5482 0.2770 1.2093
H -1.2215 -1.2105 2.0407
C 2.0689 -1.3197 -4.2852
C -2.0008 0.9789 3.5024
F -4.3971 -1.9342 1.8065
H 4.5203 1.7261 -3.1172
C -2.2739 -0.9401 2.1241
C 2.1841 -0.3610 -2.3807
H -3.5664 0.2067 0.8288
F -2.8016 -3.2054 2.4980
F -2.8227 -2.5104 0.4561
C -2.5634 -0.4411 3.5382
C -0.3452 0.4184 0.1311
H 2.3214 1.6957 0.3304
H -1.7453 2.2405 1.7304
N -1.7074 0.3396 0.0285
H -0.9134 0.9401 3.5395
H -2.0923 -0.0217 -0.8253
C -3.0728 -2.1459 1.7263
H 1.7517 -1.8886 -5.1413
N 0.3319 0.3428 -1.0600
H -0.1289 -0.1025 -1.8397
C -2.4413 1.5129 2.1374
N 3.2728 -0.6890 -4.2343
C 4.4832 0.7926 -2.5520
H 5.4445 0.2905 -2.6650
C 2.5324 1.3964 -0.6935
H 2.2303 2.1974 -1.3692
H 2.0076 -0.6287 -0.2648
H -2.1120 -1.0712 4.3013

Structure: O=C(N[C@@H]1CSCc2[nH]cnc21)N[C@@H]1CCC[C@H]1C(F)(F)F